Calculated conformers (isolated molecules, atoms numbered as in the SMILES, hydrogens last, ±0.4 kJ/mol):

**O=[N+]([O-])/C=C\OCBr**

conformer: shape | energy above the lowest (kJ/mol)
1: O1-N2-C4-C5 -179°; C4-C5-O6-C7 177°; C5-O6-C7-Br8 71° | 0.00
2: O1-N2-C4-C5 34°; C4-C5-O6-C7 17°; C5-O6-C7-Br8 59° | 8.08
3: O1-N2-C4-C5 -18°; C4-C5-O6-C7 -36°; C5-O6-C7-Br8 -129° | 14.44

**C[Si](C)(C)O[C@@]1(CO)CCOC1**

1: C1-Si2-O5-C6 58°; Si2-O5-C6-C7 170°; O5-C6-C7-O8 -58°; C6-C7-O8-H24 51° | 0.00
2: C1-Si2-O5-C6 -66°; Si2-O5-C6-C7 170°; O5-C6-C7-O8 57°; C6-C7-O8-H24 -50°; hydrogen bond O8-H···O5 2.23 Å | 1.47
3: C1-Si2-O5-C6 45°; Si2-O5-C6-C7 -98°; O5-C6-C7-O8 -52°; C6-C7-O8-H24 44°; hydrogen bond O8-H···O5 2.20 Å | 7.92
4: C1-Si2-O5-C6 58°; Si2-O5-C6-C7 169°; O5-C6-C7-O8 178°; C6-C7-O8-H24 -179° | 8.22
5: C1-Si2-O5-C6 69°; Si2-O5-C6-C7 -151°; O5-C6-C7-O8 62°; C6-C7-O8-H24 -57° | 10.25